**Bonds broken and formed, calculated (isolated molecules, 298.15 K, bond dissociation enthalpies in kJ/mol, machine-learned potential, ±1.8 kJ/mol)**

NC(CS)CS + ammonia, N -> NCS + NCCS
Broken: C-C in NC(CS)CS 318.1, N-H in ammonia, N 448.6
Formed: C-N in NCS 339.2, C-H in NCCS 379.4
ΔH = 766.7 - 718.6 = 48.1 kJ/mol